Geometry and vibrations of CC(=O)[C@@H](Br)CCBr, C5H8Br2O (computed, isolated molecules, Å, at the energy minimum):

Harmonic vibrations (cm^-1): 31, 70, 81, 117, 165, 186, 206, 284, 375, 423, 521, 572, 613, 691, 793, 861, 943, 991, 1016, 1044, 1120, 1164, 1176, 1200, 1250, 1302, 1372, 1390, 1408, 1469, 1474, 1486, 1492, 1774, 3043, 3061, 3111, 3117, 3121, 3126, 3170, 3186
Zero-point energy: 322.9 kJ/mol
Entropy at 298.15 K (vibrations below 60 cm^-1 counted as 60): 430.3 J/(mol K)
Rotational constants (GHz): 1.470, 0.429, 0.384

16
CC(=O)[C@@H](Br)CCBr
H 1.56 -2.01 1.79
H 2.36 -0.02 0.58
H -1.88 -0.06 -1.83
O -1.43 0.44 1.10
C 1.30 -0.10 0.82
C 0.93 -1.56 1.04
H 1.11 0.43 1.75
H 0.70 0.10 -1.25
H -1.50 1.66 -1.82
H -2.90 1.04 -0.89
Br 1.07 2.41 -0.49
C -1.00 0.61 -0.02
C 0.50 0.55 -0.29
Br 1.19 -2.63 -0.58
H -0.11 -1.68 1.31
C -1.88 0.84 -1.21